Isomers of C12H18N4O2, calculated (gas phase, 298.15 K, from a machine-learned potential, ±1.2 kJ/mol):

{"isomer": "C/C=C(/CN)c1nnnc(C(C)C)c1C(=O)OC", "delta_h_relative_to_the_lowest_isomer_listed_kj_per_mol": 0}
{"isomer": "C/C=C(\\CN)c1nnnc(C(C)C)c1C(=O)OC", "delta_h_relative_to_the_lowest_isomer_listed_kj_per_mol": 1}